Computed positions (Å), relaxed positions (Å), forces (eV/Å, ±0.009) and work on the way back, half of force times distance (eV), distorted molecules. Atoms in the order of the SMILES, hydrogens last

**N#Cc1cccc(CF)c1**

atom	x (Å)	y (Å)	z (Å)	x0 (Å)	y0 (Å)	z0 (Å)	Fx (eV/Å)	Fy (eV/Å)	Fz (eV/Å)	work (eV)
N1	-1.611	1.204	3.547	-1.611	1.204	3.547	-0.003	-0.083	-0.119	0.000
C2	-1.035	0.965	2.571	-1.035	0.965	2.571	0.582	0.361	-0.085	0.000
C3	-0.322	0.671	1.361	-0.322	0.671	1.361	-5.959	-4.016	0.206	0.000
C4	0.766	1.108	0.878	0.881	1.326	1.088	4.954	10.447	10.695	2.547
C5	1.561	1.030	-0.083	1.561	1.030	-0.083	2.982	-2.512	-6.990	0.000
C6	1.053	0.092	-0.977	1.053	0.092	-0.977	0.499	-0.636	-1.492	0.000
C7	-0.145	-0.560	-0.704	-0.145	-0.560	-0.704	0.001	-0.050	-0.059	0.000
C8	-0.717	-1.579	-1.650	-0.717	-1.579	-1.650	-0.042	-0.025	0.004	0.000
F9	0.104	-1.747	-2.747	0.104	-1.747	-2.747	-0.014	-0.002	0.005	0.000
C10	-0.833	-0.270	0.470	-0.833	-0.270	0.470	-1.338	-0.923	-0.016	0.000
H11	1.267	2.052	1.787	1.267	2.052	1.787	-1.322	-2.453	-2.345	0.000
H12	2.493	1.530	-0.303	2.493	1.530	-0.303	-0.214	0.169	0.481	0.000
H13	1.584	-0.139	-1.888	1.584	-0.139	-1.888	-0.079	-0.134	-0.126	0.000
H14	-1.695	-1.263	-2.012	-1.695	-1.263	-2.012	0.021	-0.012	-0.004	0.000
H15	-0.817	-2.547	-1.159	-0.817	-2.547	-1.159	0.000	0.009	-0.018	0.000
H16	-1.766	-0.767	0.700	-1.766	-0.767	0.700	-0.069	-0.139	-0.137	0.000

Sum of the work: 2.547 eV. Energy above the relaxed shape: 2.949 eV

**CC(C)(C)CC#CCO**

atom	x (Å)	y (Å)	z (Å)	x0 (Å)	y0 (Å)	z0 (Å)	Fx (eV/Å)	Fy (eV/Å)	Fz (eV/Å)	work (eV)
C1	0.658	0.790	-1.719	0.742	0.652	-1.662	-1.237	-8.837	0.407	0.569
C2	0.804	-0.555	-0.802	0.814	-0.607	-0.805	-3.146	-3.561	-6.846	0.087
C3	1.534	-0.399	0.318	1.704	-0.359	0.408	7.633	2.550	7.437	1.034
C4	1.426	-1.873	-1.613	1.380	-1.759	-1.630	-2.688	0.073	-0.620	0.071
C5	-0.563	-1.052	-0.431	-0.600	-1.009	-0.343	-2.572	0.883	2.823	0.191
C6	-1.242	0.042	0.458	-1.270	0.002	0.473	3.756	-7.202	-5.923	0.047
C7	-1.664	0.841	1.156	-1.803	0.859	1.136	-4.907	7.602	5.729	0.352
C8	-2.424	1.895	2.026	-2.451	1.860	1.985	-2.353	-1.503	-1.205	0.083
O9	-1.805	1.974	3.292	-1.777	2.059	3.218	-0.206	1.938	-0.718	0.106
H10	1.568	0.938	-1.915	1.738	0.932	-2.009	7.202	1.758	-1.926	0.697
H11	0.166	0.551	-2.587	0.111	0.492	-2.537	-1.511	-0.361	-1.826	0.007
H12	0.314	1.486	-1.196	0.332	1.487	-1.094	-3.298	5.734	4.211	0.188
H13	1.194	0.487	0.886	1.314	0.456	1.018	0.046	-0.431	0.125	0.018
H14	2.663	-0.124	0.150	2.714	-0.096	0.091	-1.755	-0.007	-0.515	-0.030
H15	1.862	-1.178	1.135	1.769	-1.252	1.033	-1.882	0.494	-1.754	0.159
H16	2.427	-1.593	-2.023	2.384	-1.519	-1.982	-0.586	-0.896	0.664	-0.007
H17	1.243	-2.883	-0.964	1.440	-2.673	-1.038	1.240	2.612	-1.266	0.443
H18	0.705	-2.081	-2.516	0.756	-1.958	-2.503	1.429	0.510	1.341	0.077
H19	-1.273	-1.224	-1.270	-1.216	-1.217	-1.221	0.744	-0.190	0.436	0.031
H20	-0.498	-1.956	0.292	-0.536	-1.940	0.226	-0.120	1.156	-1.546	0.063
H21	-2.582	2.920	1.461	-2.455	2.827	1.487	0.918	-1.991	1.489	0.170
H22	-3.597	1.500	2.236	-3.491	1.569	2.154	2.982	0.826	-0.972	0.226
H23	-1.633	1.085	3.529	-1.598	1.196	3.594	0.313	-1.156	0.454	-0.044

Sum of the work: 4.539 eV. Energy above the relaxed shape: 4.465 eV